A distorted molecule: calculated forces (eV/Å, ±0.009) and positions (Å); atoms in the order of the SMILES, hydrogens last

**FC(F)/N=C\C=C\C(F)(F)F**

Energy above the relaxed shape: 5.139 eV

{"atoms": ["F", "C", "F", "N", "C", "C", "C", "C", "F", "F", "F", "H", "H", "H", "H"],
 "forces": [[-1.231, -0.011, 2.465], [-3.642, -2.252, -7.751], [-0.064, -1.273, 1.56], [5.23, 7.026, 6.25], [1.732, -1.387, -3.837], [0.807, -3.105, -5.028], [-5.607, -1.289, 4.325], [-1.814, 8.842, 4.128], [3.062, -1.798, -0.909], [0.322, -1.594, -2.46], [-0.02, -3.675, -1.089], [-0.782, -0.779, 1.546], [-2.467, -1.096, 0.504], [0.555, -0.165, 0.443], [3.92, 2.555, -0.144]],
 "positions": [[-0.115, -2.68, -3.137], [-0.227, -1.9, -1.734], [-1.331, -1.125, -2.009], [0.831, -1.203, -1.98], [0.978, -0.249, -0.945], [0.039, 0.137, 0.178], [0.463, 1.085, 0.919], [-0.498, 1.317, 2.061], [-1.809, 0.967, 2.238], [-0.82, 2.857, 2.081], [0.123, 1.556, 3.288], [-0.229, -2.714, -1.083], [2.002, 0.343, -1.064], [-0.98, -0.258, 0.19], [1.212, 1.717, 0.909]]}